Geometry (calculated, isolated molecules, Å, at the energy minimum)

C#C[C@@H]1CCC[C@](N)(O)[C@H]1OCC, C10H17NO2

30
C#C[C@@H]1CCC[C@](N)(O)[C@H]1OCC C10H17NO2
C 2.13 1.16 2.47
C 1.11 0.93 1.87
C -0.15 0.63 1.19
C -1.12 -0.09 2.14
C -2.44 -0.41 1.45
C -2.21 -1.23 0.19
C -1.25 -0.54 -0.76
N -1.82 0.70 -1.23
O -0.99 -1.47 -1.81
C 0.08 -0.23 -0.06
O 0.91 0.42 -1.01
C 2.24 -0.09 -1.06
C 3.01 0.74 -2.06
H 3.03 1.36 2.99
H -0.60 1.56 0.86
H -0.65 -1.01 2.49
H -1.28 0.53 3.02
H -3.09 -0.95 2.13
H -2.94 0.52 1.18
H -1.79 -2.21 0.44
H -3.15 -1.41 -0.34
H -2.62 0.50 -1.82
H -1.13 1.19 -1.80
H -0.32 -1.07 -2.37
H 0.52 -1.19 0.24
H 2.21 -1.14 -1.37
H 2.69 -0.04 -0.07
H 3.04 1.78 -1.73
H 2.53 0.71 -3.04
H 4.02 0.37 -2.15

Rotational constants (GHz): 0.984, 0.727, 0.473

C#C[C@@H]1CCC[C@@H](N)[C@@H]1N, C8H14N2

24
C#C[C@@H]1CCC[C@@H](N)[C@@H]1N C8H14N2
C 2.02 -2.25 0.46
C 1.40 -1.48 -0.24
C 0.64 -0.55 -1.08
C 1.31 0.83 -1.12
C 1.23 1.51 0.24
C -0.22 1.63 0.70
C -0.91 0.27 0.75
N -2.32 0.46 1.07
C -0.82 -0.44 -0.59
N -1.51 -1.73 -0.50
H 2.57 -2.91 1.08
H 0.62 -0.97 -2.09
H 0.78 1.44 -1.86
H 2.34 0.73 -1.45
H 1.81 0.93 0.97
H 1.69 2.50 0.19
H -0.27 2.10 1.68
H -0.78 2.26 0.01
H -0.39 -0.36 1.49
H -2.80 -0.43 0.99
H -2.43 0.79 2.02
H -1.37 0.17 -1.32
H -0.93 -2.38 0.02
H -1.65 -2.12 -1.42

Rotational constants (GHz): 1.638, 1.297, 0.934

C#C[C@@H]1CCC[C@@H](N)[C@H]1N, C8H14N2

24
C#C[C@@H]1CCC[C@@H](N)[C@H]1N C8H14N2
C -0.16 3.60 0.32
C 0.03 2.44 0.04
C 0.23 1.02 -0.27
C -0.61 0.60 -1.49
C -0.42 -0.88 -1.80
C -0.74 -1.74 -0.59
C 0.09 -1.33 0.63
N 1.51 -1.56 0.36
C -0.12 0.15 0.94
N 0.71 0.53 2.08
H -0.32 4.62 0.55
H 1.29 0.86 -0.50
H -1.66 0.81 -1.27
H -0.34 1.22 -2.34
H -1.06 -1.16 -2.64
H 0.61 -1.05 -2.11
H -0.56 -2.79 -0.81
H -1.80 -1.65 -0.33
H -0.27 -1.89 1.50
H 2.05 -1.15 1.11
H 1.71 -2.55 0.34
H -1.20 0.29 1.13
H 0.36 0.08 2.92
H 0.65 1.53 2.23

Rotational constants (GHz): 1.998, 1.141, 0.830

C#C[C@@H]1CCC[C@H](N)[C@@H]1N, C8H14N2

24
C#C[C@@H]1CCC[C@H](N)[C@@H]1N C8H14N2
C -3.23 1.47 -1.08
C -2.10 1.05 -1.03
C -0.73 0.52 -0.93
C -0.68 -0.98 -1.24
C 0.75 -1.49 -1.13
C 1.35 -1.19 0.24
C 1.28 0.30 0.54
N 1.82 0.57 1.87
C -0.15 0.82 0.47
N -0.96 0.18 1.49
H -4.22 1.84 -1.14
H -0.12 1.06 -1.66
H -1.07 -1.15 -2.24
H -1.32 -1.50 -0.53
H 1.37 -1.03 -1.90
H 0.77 -2.57 -1.31
H 2.39 -1.52 0.29
H 0.79 -1.72 1.02
H 1.85 0.82 -0.25
H 2.72 0.13 1.99
H 1.96 1.57 2.00
H -0.11 1.92 0.58
H -0.49 0.26 2.38
H -1.86 0.63 1.56

Rotational constants (GHz): 2.139, 1.057, 0.811